Computed bond lengths and angles (isolated molecules, atoms numbered as in the SMILES, hydrogens last)

**CP(C)O[C@@H](C(=O)OC/C=N\O)/C(=N/O)c1cnns1**

bond,length (Å)
C1-P2,1.825
P2-C3,1.821
P2-O4,1.673
O4-C5,1.404
C5-C6,1.530
C6=O7,1.202
C6-O8,1.332
O8-C9,1.443
C9-C10,1.501
C10=N11,1.276
N11-O12,1.395
C5-C13,1.506
C13=N14,1.284
N14-O15,1.389
C13-C16,1.456
C16:C17,1.380
C17:N18,1.357
N18:N19,1.295
N19:S20,1.665
S20:C16,1.699
C1-H21,1.088
C1-H22,1.091
C1-H23,1.090
C3-H24,1.087
C3-H25,1.090
C3-H26,1.091
C5-H27,1.094
C9-H28,1.085
C9-H29,1.087
C10-H30,1.080
O12-H31,0.962
O15-H32,0.961
C17-H33,1.078

angle,value (degrees)
C1-P2-C3,98.6
C1-P2-O4,97.3
C3-P2-O4,99.2
P2-O4-C5,117.5
O4-C5-C6,110.4
O4-C5-C13,109.2
C6-C5-C13,111.3
C5-C6-O7,124.1
C5-C6-O8,110.9
O7-C6-O8,125.0
C6-O8-C9,115.0
O8-C9-C10,112.6
C9-C10-N11,125.4
C10-N11-O12,111.6

**CP(C)O[C@@H](C(=O)OC/C=N\O)/C(=N\O)c1cnns1**

bond,length (Å)
C1-P2,1.829
P2-C3,1.818
P2-O4,1.669
O4-C5,1.405
C5-C6,1.526
C6=O7,1.199
C6-O8,1.337
O8-C9,1.443
C9-C10,1.500
C10=N11,1.276
N11-O12,1.395
C5-C13,1.513
C13=N14,1.283
N14-O15,1.391
C13-C16,1.459
C16:C17,1.374
C17:N18,1.363
N18:N19,1.289
N19:S20,1.681
S20:C16,1.694
C1-H21,1.091
C1-H22,1.090
C1-H23,1.090
C3-H24,1.090
C3-H25,1.090
C3-H26,1.088
C5-H27,1.093
C9-H28,1.085
C9-H29,1.087
C10-H30,1.080
O12-H31,0.962
O15-H32,0.960
C17-H33,1.078

angle,value (degrees)
C1-P2-C3,98.9
C1-P2-O4,100.2
C3-P2-O4,95.8
P2-O4-C5,117.0
O4-C5-C6,108.6
O4-C5-C13,109.8
C6-C5-C13,111.1
C5-C6-O7,124.9
C5-C6-O8,110.0
O7-C6-O8,125.1
C6-O8-C9,114.8
O8-C9-C10,112.6
C9-C10-N11,125.3
C10-N11-O12,111.6

**CC(=O)N[C@@H]1CC[C@@](C)([N+](=O)[O-])[C@@H]1C**

bond,length (Å)
C1-C2,1.509
C2=O3,1.218
C2-N4,1.363
N4-C5,1.454
C5-C6,1.524
C6-C7,1.531
C7-C8,1.545
C8-C9,1.514
C8-N10,1.522
N10=O11,1.220
N10-O12,1.223
C8-C13,1.559
C13-C14,1.516
C13-C5,1.538
C1-H15,1.086
C1-H16,1.089
C1-H17,1.088
N4-H18,1.004
C5-H19,1.088
C6-H20,1.089
C6-H21,1.089
C7-H22,1.091
C7-H23,1.087
C9-H24,1.089
C9-H25,1.089
C9-H26,1.085
C13-H27,1.092
C14-H28,1.089
C14-H29,1.088
C14-H30,1.090

angle,value (degrees)
C1-C2-O3,122.1
C1-C2-N4,115.6
O3-C2-N4,122.3
C2-N4-C5,121.8
N4-C5-C6,110.3
N4-C5-C13,113.5
C6-C5-C13,102.1
C5-C6-C7,103.6
C6-C7-C8,105.8
C7-C8-C9,112.4
C7-C8-N10,108.5
C7-C8-C13,105.4
C9-C8-N10,108.8
C9-C8-C13,115.0

**CC(=O)N[C@@H]1CC[C@@](C)([N+](=O)[O-])[C@H]1C**

bond,length (Å)
C1-C2,1.509
C2=O3,1.222
C2-N4,1.357
N4-C5,1.456
C5-C6,1.545
C6-C7,1.532
C7-C8,1.533
C8-C9,1.512
C8-N10,1.522
N10=O11,1.225
N10-O12,1.219
C8-C13,1.536
C13-C14,1.518
C13-C5,1.540
C1-H15,1.088
C1-H16,1.088
C1-H17,1.087
N4-H18,1.002
C5-H19,1.088
C6-H20,1.086
C6-H21,1.086
C7-H22,1.089
C7-H23,1.089
C9-H24,1.087
C9-H25,1.088
C9-H26,1.088
C13-H27,1.091
C14-H28,1.090
C14-H29,1.089
C14-H30,1.091

angle,value (degrees)
C1-C2-O3,121.9
C1-C2-N4,115.8
O3-C2-N4,122.3
C2-N4-C5,123.1
N4-C5-C6,114.3
N4-C5-C13,111.9
C6-C5-C13,106.8
C5-C6-C7,106.0
C6-C7-C8,107.3
C7-C8-C9,113.9
C7-C8-N10,108.6
C7-C8-C13,103.7
C9-C8-N10,108.9
C9-C8-C13,113.8

**CC(=O)N[C@@H]1CC[C@](C)([N+](=O)[O-])[C@H]1C**

bond,length (Å)
C1-C2,1.507
C2=O3,1.221
C2-N4,1.359
N4-C5,1.452
C5-C6,1.545
C6-C7,1.539
C7-C8,1.523
C8-C9,1.516
C8-N10,1.534
N10=O11,1.225
N10-O12,1.218
C8-C13,1.540
C13-C14,1.523
C13-C5,1.543
C1-H15,1.086
C1-H16,1.089
C1-H17,1.088
N4-H18,1.005
C5-H19,1.088
C6-H20,1.088
C6-H21,1.088
C7-H22,1.090
C7-H23,1.086
C9-H24,1.090
C9-H25,1.087
C9-H26,1.087
C13-H27,1.089
C14-H28,1.089
C14-H29,1.088
C14-H30,1.091

angle,value (degrees)
C1-C2-O3,122.4
C1-C2-N4,115.9
O3-C2-N4,121.7
C2-N4-C5,120.2
N4-C5-C6,110.9
N4-C5-C13,112.3
C6-C5-C13,105.5
C5-C6-C7,106.5
C6-C7-C8,106.0
C7-C8-C9,114.9
C7-C8-N10,109.3
C7-C8-C13,103.8
C9-C8-N10,106.2
C9-C8-C13,116.5

**CC(=O)CC[C@@](N)(O)CF**

bond,length (Å)
C1-C2,1.507
C2=O3,1.213
C2-C4,1.512
C4-C5,1.519
C5-C6,1.524
C6-N7,1.447
C6-O8,1.426
C6-C9,1.518
C9-F10,1.401
C1-H11,1.085
C1-H12,1.089
C1-H13,1.091
C4-H14,1.094
C4-H15,1.093
C5-H16,1.089
C5-H17,1.091
N7-H18,1.012
N7-H19,1.012
O8-H20,0.962
C9-H21,1.086
C9-H22,1.085

angle,value (degrees)
C1-C2-O3,121.7
C1-C2-C4,116.0
O3-C2-C4,122.3
C2-C4-C5,114.9
C4-C5-C6,115.6
C5-C6-N7,110.0
C5-C6-O8,104.3
C5-C6-C9,113.1
N7-C6-O8,113.1
N7-C6-C9,108.1
O8-C6-C9,108.4
C6-C9-F10,107.3